Calculated conformers (gas phase, atoms numbered as in the SMILES, hydrogens last, from a machine-learned potential, ±0.4 kJ/mol):

CC(C)c1conc1S(N)(=O)=O

| conformer | shape | relative energy (kJ/mol) |
| --- | --- | --- |
| 1 | C1-C2-C4-C5 104°; N7-C8-S9-N10 5°; C8-S9-N10-H21 -66° | 0.0 |
| 2 | C1-C2-C4-C5 62°; N7-C8-S9-N10 -1°; C8-S9-N10-H21 -65° | 4.0 |
| 3 | C1-C2-C4-C5 -104°; N7-C8-S9-N10 13°; C8-S9-N10-H21 -64° | 4.4 |
| 4 | C1-C2-C4-C5 94°; N7-C8-S9-N10 106°; C8-S9-N10-H21 -103° | 13.8 |

CC(=O)N[C@H]1CC[C@H](C(C)C)[C@H](NC(C)=O)C1

| conformer | shape | relative energy (kJ/mol) |
| --- | --- | --- |
| 1 | C1-C2-N4-C5 -179°; C2-N4-C5-C6 77°; C7-C8-C9-C10 -174°; C8-C12-N13-C14 153°; C12-N13-C14-C15 177°; N4 on C5 equatorial; C9 on C8 equatorial; N13 on C12 axial | 0.0 |
| 2 | C1-C2-N4-C5 178°; C2-N4-C5-C6 155°; C7-C8-C9-C10 -41°; C8-C12-N13-C14 100°; C12-N13-C14-C15 169°; N4 on C5 equatorial; C9 on C8 equatorial; N13 on C12 axial | 6.1 |
| 3 | C1-C2-N4-C5 -177°; C2-N4-C5-C6 -63°; C7-C8-C9-C10 -173°; C8-C12-N13-C14 154°; C12-N13-C14-C15 -177°; N4 on C5 equatorial; C9 on C8 equatorial; N13 on C12 axial | 8.2 |
| 4 | C1-C2-N4-C5 178°; C2-N4-C5-C6 162°; C7-C8-C9-C10 64°; C8-C12-N13-C14 75°; C12-N13-C14-C15 -179°; N4 on C5 axial; C9 on C8 axial; N13 on C12 equatorial | 18.2 |
| 5 | C1-C2-N4-C5 177°; C2-N4-C5-C6 161°; C7-C8-C9-C10 82°; C8-C12-N13-C14 140°; C12-N13-C14-C15 -1°; N4 on C5 equatorial; C9 on C8 equatorial; N13 on C12 axial | 23.5 |

CC(=O)N[C@H]1CC[C@@H](C(C)C)[C@@H](NC(C)=O)C1

| conformer | shape | relative energy (kJ/mol) |
| --- | --- | --- |
| 1 | C1-C2-N4-C5 -179°; C2-N4-C5-C6 160°; C7-C8-C9-C10 -38°; C8-C12-N13-C14 -74°; C12-N13-C14-C15 -178°; N4 on C5 equatorial; C9 on C8 axial; N13 on C12 equatorial | 0.0 |
| 2 | C1-C2-N4-C5 -176°; C2-N4-C5-C6 81°; C7-C8-C9-C10 -35°; C8-C12-N13-C14 -76°; C12-N13-C14-C15 180°; N4 on C5 equatorial; C9 on C8 axial; N13 on C12 equatorial | 2.3 |
| 3 | C1-C2-N4-C5 177°; C2-N4-C5-C6 -64°; C7-C8-C9-C10 -47°; C8-C12-N13-C14 -74°; C12-N13-C14-C15 177°; N4 on C5 equatorial; C9 on C8 axial; N13 on C12 equatorial | 2.5 |
| 4 | C1-C2-N4-C5 -179°; C2-N4-C5-C6 -66°; C7-C8-C9-C10 43°; C8-C12-N13-C14 -77°; C12-N13-C14-C15 179°; N4 on C5 equatorial; C9 on C8 axial; N13 on C12 equatorial | 6.3 |
| 5 | C1-C2-N4-C5 -178°; C2-N4-C5-C6 79°; C7-C8-C9-C10 49°; C8-C12-N13-C14 -75°; C12-N13-C14-C15 178°; N4 on C5 equatorial; C9 on C8 axial; N13 on C12 equatorial | 6.9 |

Oc1nc(C2CC2)c[nH]1

| conformer | shape | relative energy (kJ/mol) |
| --- | --- | --- |
| 1 | H10-O1-C2-N3 1°; N3-C4-C5-C6 -91° | 0.0 |
| 2 | H10-O1-C2-N3 0°; N3-C4-C5-C6 145° | 3.4 |
| 3 | H10-O1-C2-N3 179°; N3-C4-C5-C6 -112° | 32.1 |